Relaxed molecules, calculated positions (Å). Atoms in the order of the SMILES, hydrogens last

# O=C(CCO)C[N+](=O)[O-]

atom x y z
O1 -0.05 1.58 -0.97
C2 0.22 0.70 -0.18
C3 -0.43 -0.65 -0.19
C4 -1.40 -0.80 -1.34
O5 -2.49 0.08 -1.25
C6 1.26 1.04 0.89
N7 1.68 -0.16 1.66
O8 2.58 -0.84 1.18
O9 1.07 -0.42 2.68
H10 0.35 -1.41 -0.23
H11 -0.94 -0.78 0.77
H12 -1.82 -1.81 -1.33
H13 -0.87 -0.67 -2.29
H14 -2.14 0.97 -1.41
H15 2.14 1.45 0.41
H16 0.83 1.74 1.60

Bonds of each atom but hydrogen, with their lengths:
O1: C2 1.21
C2: O1 1.21, C3 1.50, C6 1.53
C3: C2 1.50, C4 1.51, H10 1.09, H11 1.09
C4: C3 1.51, O5 1.40, H12 1.09, H13 1.10
O5: C4 1.40, H14 0.97
C6: C2 1.53, N7 1.49, H15 1.08, H16 1.09
N7: C6 1.49, O8 1.23, O9 1.22
O8: N7 1.23
O9: N7 1.22

Double bonds: O1=C2, N7=O8

# O=C(CCC(=O)C(F)(F)F)c1cccs1

atom x y z
O1 -1.26 0.73 -0.64
C2 -0.57 -0.21 -0.32
C3 0.95 -0.14 -0.42
C4 1.39 1.24 -0.85
C5 1.08 2.27 0.21
O6 0.87 2.02 1.36
C7 1.10 3.74 -0.27
F8 2.28 4.00 -0.87
F9 0.14 3.95 -1.17
F10 0.95 4.59 0.73
C11 -1.15 -1.47 0.15
C12 -0.53 -2.62 0.55
C13 -1.44 -3.63 0.94
C14 -2.74 -3.22 0.82
S15 -2.86 -1.62 0.24
H16 1.29 -0.89 -1.13
H17 1.37 -0.40 0.55
H18 2.47 1.27 -1.02
H19 0.91 1.54 -1.78
H20 0.55 -2.74 0.57
H21 -1.15 -4.61 1.29
H22 -3.63 -3.78 1.04

Bonds of each atom but hydrogen, with their lengths:
O1: C2 1.21
C2: O1 1.21, C3 1.52, C11 1.46
C3: C2 1.52, C4 1.51, H16 1.09, H17 1.09
C4: C3 1.51, C5 1.51, H18 1.09, H19 1.09
C5: C4 1.51, O6 1.20, C7 1.55
O6: C5 1.20
C7: C5 1.55, F8 1.35, F9 1.33, F10 1.32
F8: C7 1.35
F9: C7 1.33
F10: C7 1.32
C11: C2 1.46, C12 1.37, S15 1.72
C12: C11 1.37, C13 1.41, H20 1.09
C13: C12 1.41, C14 1.37, H21 1.08
C14: C13 1.37, S15 1.71, H22 1.07
S15: C11 1.72, C14 1.71

Double bonds: O1=C2, C5=O6
Aromatic bonds: C11:C12, C11:S15, C12:C13, C13:C14, C14:S15

# COC(Cl)(Cc1ccc(C)cc1)OC

atom x y z
C1 -1.68 -2.16 1.13
O2 -0.47 -2.24 0.39
C3 0.67 -1.83 1.03
Cl4 0.98 -2.99 2.48
C5 0.65 -0.43 1.62
C6 0.27 0.64 0.63
C7 -0.91 1.36 0.80
C8 -1.27 2.36 -0.10
C9 -0.48 2.66 -1.20
C10 -0.88 3.71 -2.19
C11 0.71 1.94 -1.36
C12 1.08 0.94 -0.47
O13 1.72 -1.94 0.17
C14 1.80 -3.15 -0.57
H15 -1.97 -1.12 1.31
H16 -2.44 -2.63 0.52
H17 -1.59 -2.69 2.08
H18 1.65 -0.26 2.01
H19 -0.03 -0.42 2.47
H20 -1.54 1.17 1.66
H21 -2.19 2.92 0.06
H22 -0.01 4.24 -2.58
H23 -1.55 4.44 -1.74
H24 -1.40 3.26 -3.04
H25 1.35 2.16 -2.20
H26 2.00 0.40 -0.61
H27 2.74 -3.09 -1.11
H28 0.98 -3.24 -1.27
H29 1.81 -4.00 0.10

Bonds of each atom but hydrogen, with their lengths:
C1: O2 1.42, H15 1.09, H16 1.08, H17 1.09
O2: C1 1.42, C3 1.37
C3: O2 1.37, Cl4 1.88, C5 1.52, O13 1.36
Cl4: C3 1.88
C5: C3 1.52, C6 1.51, H18 1.09, H19 1.09
C6: C5 1.51, C7 1.39, C12 1.40
C7: C6 1.39, C8 1.39, H20 1.08
C8: C7 1.39, C9 1.39, H21 1.09
C9: C8 1.39, C10 1.50, C11 1.40
C10: C9 1.50, H22 1.09, H23 1.09, H24 1.09
C11: C9 1.40, C12 1.39, H25 1.08
C12: C6 1.40, C11 1.39, H26 1.08
O13: C3 1.36, C14 1.42
C14: O13 1.42, H27 1.09, H28 1.08, H29 1.08

Aromatic bonds: C6:C7, C6:C12, C7:C8, C8:C9, C9:C11, C11:C12

# N#C[C@@](N)(O)CCc1ccccc1

atom x y z
N1 1.41 -3.10 -0.04
C2 0.80 -2.41 0.65
C3 0.00 -1.46 1.48
N4 -0.28 -2.10 2.73
O5 0.78 -0.30 1.71
C6 -1.32 -1.15 0.77
C7 -1.21 -0.78 -0.72
C8 -0.38 0.44 -1.00
C9 0.90 0.32 -1.54
C10 1.69 1.45 -1.75
C11 1.20 2.72 -1.44
C12 -0.08 2.85 -0.91
C13 -0.86 1.72 -0.69
H14 0.59 -2.25 3.23
H15 -0.85 -1.47 3.29
H16 0.90 0.18 0.88
H17 -1.78 -0.33 1.33
H18 -1.96 -2.02 0.87
H19 -0.81 -1.63 -1.27
H20 -2.23 -0.61 -1.09
H21 1.29 -0.66 -1.78
H22 2.68 1.34 -2.17
H23 1.82 3.59 -1.60
H24 -0.46 3.83 -0.66
H25 -1.85 1.83 -0.28

Bonds of each atom but hydrogen, with their lengths:
N1: C2 1.15
C2: N1 1.15, C3 1.49
C3: C2 1.49, N4 1.43, O5 1.42, C6 1.53
N4: C3 1.43, H14 1.01, H15 1.02
O5: C3 1.42, H16 0.97
C6: C3 1.53, C7 1.54, H17 1.09, H18 1.08
C7: C6 1.54, C8 1.50, H19 1.09, H20 1.10
C8: C7 1.50, C9 1.39, C13 1.40
C9: C8 1.39, C10 1.39, H21 1.08
C10: C9 1.39, C11 1.40, H22 1.08
C11: C10 1.40, C12 1.39, H23 1.08
C12: C11 1.39, C13 1.39, H24 1.08
C13: C8 1.40, C12 1.39, H25 1.08

Triple bond: N1#C2
Aromatic bonds: C8:C9, C8:C13, C9:C10, C10:C11, C11:C12, C12:C13

# CC(=O)CC=C=CCC(C)(C)C

atom x y z
C1 -1.74 -2.14 1.74
C2 -0.81 -2.24 2.91
O3 -0.83 -3.16 3.69
C4 0.21 -1.11 3.06
C5 1.34 -1.31 2.09
C6 1.57 -0.53 1.07
C7 1.77 0.26 0.05
C8 1.14 0.08 -1.31
C9 0.08 1.13 -1.67
C10 -0.40 0.85 -3.09
C11 -1.11 1.04 -0.71
C12 0.68 2.53 -1.61
H13 -1.17 -1.94 0.83
H14 -2.31 -3.06 1.64
H15 -2.42 -1.30 1.88
H16 0.58 -1.13 4.09
H17 -0.27 -0.15 2.86
H18 1.98 -2.18 2.25
H19 2.44 1.11 0.18
H20 1.92 0.10 -2.07
H21 0.68 -0.91 -1.35
H22 0.42 0.93 -3.80
H23 -0.81 -0.16 -3.17
H24 -1.18 1.56 -3.38
H25 -1.57 0.05 -0.77
H26 -1.86 1.79 -0.96
H27 -0.79 1.20 0.32
H28 0.97 2.80 -0.59
H29 -0.05 3.27 -1.95
H30 1.56 2.61 -2.25

Bonds of each atom but hydrogen, with their lengths:
C1: C2 1.50, H13 1.09, H14 1.09, H15 1.09
C2: C1 1.50, O3 1.21, C4 1.53
O3: C2 1.21
C4: C2 1.53, C5 1.50, H16 1.09, H17 1.09
C5: C4 1.50, C6 1.30, H18 1.09
C6: C5 1.30, C7 1.31
C7: C6 1.31, C8 1.51, H19 1.09
C8: C7 1.51, C9 1.53, H20 1.09, H21 1.09
C9: C8 1.53, C10 1.52, C11 1.53, C12 1.52
C10: C9 1.52, H22 1.09, H23 1.09, H24 1.09
C11: C9 1.53, H25 1.09, H26 1.09, H27 1.09
C12: C9 1.52, H28 1.09, H29 1.09, H30 1.09

Double bonds: C2=O3, C5=C6, C6=C7

# COC(=O)CC(=O)[C@@H](O)S(C)(=O)=O

atom x y z
C1 -3.44 -1.53 -0.15
O2 -2.57 -0.88 0.79
C3 -1.81 0.08 0.26
O4 -1.85 0.42 -0.89
C5 -0.94 0.70 1.32
C6 0.17 1.56 0.78
O7 0.46 2.63 1.26
C8 1.04 1.07 -0.38
O9 2.03 1.99 -0.68
S10 1.79 -0.51 0.11
C11 2.95 -0.80 -1.18
O12 0.75 -1.50 0.06
O13 2.50 -0.30 1.34
H14 -2.86 -2.00 -0.93
H15 -3.98 -2.27 0.43
H16 -4.13 -0.80 -0.59
H17 -0.49 -0.10 1.92
H18 -1.55 1.31 1.98
H19 0.41 0.85 -1.25
H20 2.01 2.64 0.03
H21 3.63 0.04 -1.22
H22 2.41 -0.93 -2.11
H23 3.47 -1.71 -0.91

Bonds of each atom but hydrogen, with their lengths:
C1: O2 1.44, H14 1.08, H15 1.08, H16 1.10
O2: C1 1.44, C3 1.33
C3: O2 1.33, O4 1.20, C5 1.50
O4: C3 1.20
C5: C3 1.50, C6 1.50, H17 1.10, H18 1.09
C6: C5 1.50, O7 1.21, C8 1.53
O7: C6 1.21
C8: C6 1.53, O9 1.38, S10 1.82, H19 1.10
O9: C8 1.38, H20 0.96
S10: C8 1.82, C11 1.76, O12 1.44, O13 1.44
C11: S10 1.76, H21 1.08, H22 1.08, H23 1.08
O12: S10 1.44
O13: S10 1.44

Double bonds: C3=O4, C6=O7, S10=O12, S10=O13

C8 [C@@H]: H19, O9, S10 clockwise seen from C6

# CN(C)c1cccc([C@@H]2CO2)c1

atom x y z
C1 -1.46 -2.86 -0.31
N2 -0.85 -1.80 0.47
C3 0.17 -2.23 1.41
C4 -0.70 -0.56 -0.12
C5 -1.45 -0.21 -1.26
C6 -1.35 1.06 -1.81
C7 -0.49 2.01 -1.26
C8 0.28 1.66 -0.16
C9 1.24 2.65 0.40
C10 2.65 2.30 0.63
O11 1.73 2.40 1.72
C12 0.18 0.40 0.41
H13 -0.93 -3.06 -1.25
H14 -2.49 -2.61 -0.56
H15 -1.48 -3.77 0.28
H16 -0.09 -3.21 1.78
H17 1.17 -2.27 0.96
H18 0.21 -1.55 2.26
H19 -2.13 -0.91 -1.71
H20 -1.94 1.31 -2.68
H21 -0.41 3.00 -1.69
H22 1.01 3.69 0.20
H23 2.97 1.29 0.40
H24 3.41 3.07 0.59
H25 0.77 0.18 1.28

Bonds of each atom but hydrogen, with their lengths:
C1: N2 1.45, H13 1.10, H14 1.09, H15 1.08
N2: C1 1.45, C3 1.45, C4 1.38
C3: N2 1.45, H16 1.08, H17 1.10, H18 1.09
C4: N2 1.38, C5 1.41, C12 1.41
C5: C4 1.41, C6 1.39, H19 1.07
C6: C5 1.39, C7 1.39, H20 1.08
C7: C6 1.39, C8 1.39, H21 1.08
C8: C7 1.39, C9 1.49, C12 1.39
C9: C8 1.49, C10 1.47, O11 1.43, H22 1.08
C10: C9 1.47, O11 1.43, H23 1.08, H24 1.08
O11: C9 1.43, C10 1.43
C12: C4 1.41, C8 1.39, H25 1.07

Aromatic bonds: C4:C5, C4:C12, C5:C6, C6:C7, C7:C8, C8:C12

# CCC(=O)OC(C)C

atom x y z
C1 -0.15 3.04 -1.40
C2 0.64 1.88 -0.83
C3 -0.22 0.70 -0.48
O4 -1.42 0.66 -0.62
O5 0.52 -0.31 0.00
C6 -0.20 -1.51 0.39
C7 0.80 -2.63 0.33
C8 -0.79 -1.31 1.77
H9 0.50 3.88 -1.63
H10 -0.67 2.74 -2.31
H11 -0.91 3.38 -0.69
H12 1.41 1.54 -1.52
H13 1.17 2.17 0.08
H14 -1.00 -1.66 -0.34
H15 1.62 -2.45 1.02
H16 1.21 -2.73 -0.67
H17 0.32 -3.57 0.60
H18 -1.32 -2.22 2.07
H19 0.00 -1.12 2.49
H20 -1.50 -0.49 1.77

Bonds of each atom but hydrogen, with their lengths:
C1: C2 1.51, H9 1.09, H10 1.09, H11 1.09
C2: C1 1.51, C3 1.50, H12 1.09, H13 1.09
C3: C2 1.50, O4 1.21, O5 1.34
O4: C3 1.21
O5: C3 1.34, C6 1.45
C6: O5 1.45, C7 1.50, C8 1.51, H14 1.09
C7: C6 1.50, H15 1.09, H16 1.09, H17 1.09
C8: C6 1.51, H18 1.09, H19 1.09, H20 1.08

Double bond: C3=O4